**Isomers (calculated, isolated molecules, 298.15 K)**

**C6H10F3O2P (±0.02 eV)**

isomer,ΔH relative to the lowest isomer listed (eV)
CP(C)(=O)CC(=O)CC(F)(F)F,0.000
CP(C)[C@@H](CC(F)(F)F)C(=O)O,0.713
CP(C)C[C@@H](C(=O)O)C(F)(F)F,0.930
CP(C)[C@@H](C=O)COC(F)(F)F,1.903
CP(C)/C=C(\O)COC(F)(F)F,2.003
C[P@@](COC(F)(F)F)C1COC1,3.117

**C13H16N4S (±0.03 eV)**

isomer,ΔH relative to the lowest isomer listed (eV)
CC(C)(C)c1ncc(SCc2ccccn2)nn1,0.000
c1nnc2cnc(CCC[C@@H]3CCSC3)cc2n1,0.069
c1cc(N[C@@]23CC[C@@H]2CCCS3)c2nn[nH]c2c1,0.251
CN(c1cccc2ncnnc12)[C@@H]1CCCCS1,0.286

**C3H2F3N3O (±0.02 eV)**

isomer,ΔH relative to the lowest isomer listed (eV)
N#CNC(=O)NC(F)(F)F,0.000
FC(F)(F)Oc1ncn[nH]1,0.602
FC(F)(F)Oc1nnc[nH]1,0.892
FC(F)(F)Nc1nnco1,0.988
FC(F)(F)Oc1cn[nH]n1,1.244
FC(F)(F)Oc1c[nH]nn1,1.404
FC(F)(F)Oc1cnn[nH]1,1.528
[N-]=[N+]=N/C=C\OC(F)(F)F,2.614

**C13H22S (±0.01 eV)**

isomer,ΔH relative to the lowest isomer listed (eV)
C1CC[C@@H]2C[C@@H]3CCC[C@@H]3S[C@H]2CC1,0.000
C1CC[C@@H]2C[C@H]3CCC[C@@H]3S[C@@H]2CC1,0.003
C1CC[C@@H]2C[C@@H]3CCC[C@H]3S[C@@H]2CC1,0.024
C1CC[C@@H]2C[C@@H]3CCC[C@@H]3S[C@@H]2CC1,0.042

**C7H13OPS (±0.009 eV)**

isomer,ΔH relative to the lowest isomer listed (eV)
C=CO[C@@H](S)/C=C/P(C)C,0.000
C=CO[C@@H](S)/C=C\P(C)C,0.030

**C9H14F3NO3S (±0.012 eV)**

isomer,ΔH relative to the lowest isomer listed (eV)
OCC[C@@H]1[C@@H]2CS[C@@H](NO)[C@@H]2[C@H]1OC(F)(F)F,0.000
OCC[C@@H]1[C@@H]2CS[C@H](NO)[C@@H]2[C@H]1OC(F)(F)F,0.143
OCC[C@@H]1[C@@H]2CS[C@@H](NO)[C@@H]2[C@@H]1OC(F)(F)F,0.180
OCC[C@@H]1[C@H]2CS[C@@H](NO)[C@@H]2[C@@H]1OC(F)(F)F,0.778

**C15H17Cl2N5S2 (±0.015 eV)**

isomer,ΔH relative to the lowest isomer listed (eV)
CN[C@@H](S[C@@H]1CCSC1)/C(=N\c1cc(Cl)cc(Cl)c1)c1ncn[nH]1,0.000
CN[C@@H](S[C@H]1CCSC1)/C(=N\c1cc(Cl)cc(Cl)c1)c1ncn[nH]1,0.010
CN[C@@H](S[C@@H]1CCSC1)/C(=N/c1cc(Cl)cc(Cl)c1)c1ncn[nH]1,0.117
CN[C@@H](S[C@H]1CCSC1)/C(=N/c1cc(Cl)cc(Cl)c1)c1ncn[nH]1,0.131

**C11H15NO (±0.02 eV)**

isomer,ΔH relative to the lowest isomer listed (eV)
CCc1cccc(CCC(N)=O)c1,0.000
CCCCc1cccc(C(N)=O)c1,0.048
CC(=O)NCCc1cccc(C)c1,0.137
CC(=O)c1cccc(CCCN)c1,0.749
CN(C)CCc1cccc(C=O)c1,1.494
CN(C)c1cccc(CCC=O)c1,1.495
COCc1cccc(/C=C/CN)c1,2.000
COC/C=C/c1cccc(CN)c1,2.010